Computed conformers (isolated molecules, atoms numbered as in the SMILES, hydrogens last, machine-learned potential, ±0.004 eV)

NC[C@H]1CCc2scnc2[C@H]1C[C@@]1(Br)CN[C@@H](NB(O)O)N1:

conformer: shape | relative energy (eV)
1: H23-N1-C2-C3 61°; N1-C2-C3-C4 57°; C10-C11-C12-C13 -173°; C11-C12-C13-Br14 55°; N16-C17-N18-B19 -150° | 0.000
2: H23-N1-C2-C3 57°; N1-C2-C3-C4 59°; C10-C11-C12-C13 -94°; C11-C12-C13-Br14 173°; N16-C17-N18-B19 -180°; hydrogen bond N22-H···N9 2.16 Å | 0.064
3: H23-N1-C2-C3 -159°; N1-C2-C3-C4 165°; C10-C11-C12-C13 -159°; C11-C12-C13-Br14 71°; N16-C17-N18-B19 -174° | 0.133
4: H23-N1-C2-C3 -179°; N1-C2-C3-C4 55°; C10-C11-C12-C13 -158°; C11-C12-C13-Br14 -76°; N16-C17-N18-B19 -112° | 0.163
5: H23-N1-C2-C3 77°; N1-C2-C3-C4 173°; C10-C11-C12-C13 51°; C11-C12-C13-Br14 90°; N16-C17-N18-B19 -123° | 0.167

NC[C@H]1CCc2scnc2[C@@H]1C[C@]1(Br)CN[C@H](NB(O)O)N1:

1: H23-N1-C2-C3 -77°; N1-C2-C3-C4 56°; C10-C11-C12-C13 117°; C11-C12-C13-Br14 59°; N16-C17-N18-B19 39°; hydrogen bond O21-H···N16 1.96 Å | 0.000
2: H23-N1-C2-C3 -171°; N1-C2-C3-C4 70°; C10-C11-C12-C13 -73°; C11-C12-C13-Br14 -90°; N16-C17-N18-B19 -167°; hydrogen bond O20-H···N22 2.08 Å | 0.122
3: H23-N1-C2-C3 180°; N1-C2-C3-C4 162°; C10-C11-C12-C13 89°; C11-C12-C13-Br14 57°; N16-C17-N18-B19 135° | 0.143
4: H23-N1-C2-C3 153°; N1-C2-C3-C4 157°; C10-C11-C12-C13 100°; C11-C12-C13-Br14 59°; N16-C17-N18-B19 111° | 0.233
5: H23-N1-C2-C3 -179°; N1-C2-C3-C4 52°; C10-C11-C12-C13 -63°; C11-C12-C13-Br14 -80°; N16-C17-N18-B19 115° | 0.324

NC[C@H]1CCc2scnc2[C@@H]1C[C@]1(Br)CN[C@@H](NB(O)O)N1:

1: H23-N1-C2-C3 -86°; N1-C2-C3-C4 -57°; C10-C11-C12-C13 103°; C11-C12-C13-Br14 64°; N16-C17-N18-B19 -61°; hydrogen bond O21-H···N16 2.21 Å | 0.000
2: H23-N1-C2-C3 60°; N1-C2-C3-C4 68°; C10-C11-C12-C13 -84°; C11-C12-C13-Br14 45°; N16-C17-N18-B19 -119° | 0.106
3: H23-N1-C2-C3 -46°; N1-C2-C3-C4 170°; C10-C11-C12-C13 123°; C11-C12-C13-Br14 62°; N16-C17-N18-B19 76°; hydrogen bond O20-H···N22 2.11 Å | 0.130
4: H23-N1-C2-C3 -171°; N1-C2-C3-C4 65°; C10-C11-C12-C13 101°; C11-C12-C13-Br14 178°; N16-C17-N18-B19 67°; hydrogen bond N22-H···N9 2.05 Å | 0.258
5: H23-N1-C2-C3 76°; N1-C2-C3-C4 -62°; C10-C11-C12-C13 -68°; C11-C12-C13-Br14 -95°; N16-C17-N18-B19 -108° | 0.291

NC[C@H]1C[N@@]1C(F)(F)F:

1: H10-N1-C2-C3 71°; N1-C2-C3-C4 -157°; C4-N5-C6-F7 144° | 0.000
2: H10-N1-C2-C3 60°; N1-C2-C3-C4 -154°; C4-N5-C6-F7 24° | 0.010
3: H10-N1-C2-C3 -73°; N1-C2-C3-C4 94°; C4-N5-C6-F7 -100° | 0.031
4: H10-N1-C2-C3 -170°; N1-C2-C3-C4 98°; C4-N5-C6-F7 -95° | 0.053
5: H10-N1-C2-C3 -64°; N1-C2-C3-C4 -147°; C4-N5-C6-F7 157° | 0.093

NC[C@H]1CN[C@H](C(=O)Nc2cnnc(CSc3ccncc3)c2)C1:

1: H25-N1-C2-C3 170°; N1-C2-C3-C4 177°; N5-C6-C7-O8 174°; C6-C7-N9-C10 -157°; C7-N9-C10-C11 -19°; hydrogen bond N1-H···N20 2.29 Å; hydrogen bond N9-H···N5 2.02 Å | 0.000
2: H25-N1-C2-C3 -67°; N1-C2-C3-C4 -177°; N5-C6-C7-O8 -172°; C6-C7-N9-C10 180°; C7-N9-C10-C11 -180°; hydrogen bond N9-H···N5 2.04 Å | 0.058
3: H25-N1-C2-C3 67°; N1-C2-C3-C4 177°; N5-C6-C7-O8 -178°; C6-C7-N9-C10 -179°; C7-N9-C10-C11 2°; hydrogen bond N9-H···N5 2.03 Å | 0.084
4: H25-N1-C2-C3 178°; N1-C2-C3-C4 -68°; N5-C6-C7-O8 -8°; C6-C7-N9-C10 178°; C7-N9-C10-C11 178° | 0.168
5: H25-N1-C2-C3 -60°; N1-C2-C3-C4 179°; N5-C6-C7-O8 -176°; C6-C7-N9-C10 179°; C7-N9-C10-C11 -2°; hydrogen bond N9-H···N5 2.03 Å | 0.190

NC[C@H]1CN[C@@H](C(=O)Nc2cnnc(CSc3ccncc3)c2)C1:

1: H25-N1-C2-C3 68°; N1-C2-C3-C4 -169°; N5-C6-C7-O8 163°; C6-C7-N9-C10 -179°; C7-N9-C10-C11 -175°; hydrogen bond N9-H···N5 2.07 Å | 0.000
2: H25-N1-C2-C3 -173°; N1-C2-C3-C4 179°; N5-C6-C7-O8 176°; C6-C7-N9-C10 177°; C7-N9-C10-C11 2°; hydrogen bond N9-H···N5 2.03 Å | 0.046
3: H25-N1-C2-C3 178°; N1-C2-C3-C4 -172°; N5-C6-C7-O8 142°; C6-C7-N9-C10 159°; C7-N9-C10-C11 -169° | 0.078
4: H25-N1-C2-C3 -78°; N1-C2-C3-C4 66°; N5-C6-C7-O8 175°; C6-C7-N9-C10 180°; C7-N9-C10-C11 -176°; hydrogen bond N9-H···N5 2.04 Å | 0.120
5: H25-N1-C2-C3 60°; N1-C2-C3-C4 -179°; N5-C6-C7-O8 177°; C6-C7-N9-C10 -178°; C7-N9-C10-C11 -2°; hydrogen bond N9-H···N5 2.03 Å | 0.152